Calculated reaction enthalpies from bond strengths (isolated molecules, 298.15 K, bond dissociation enthalpies in kcal/mol, machine-learned potential, ±0.5 kcal/mol)

CC(=O)Nc1ccccc1 (acetamidobenzene) + CCl (chloromethane) -> CCC(=O)Nc1ccccc1 + Cl (hydrogen chloride)
Broken: C-H in CC(=O)Nc1ccccc1 (acetamidobenzene) 97.9, C-Cl in CCl (chloromethane) 83.6
Formed: C-C in CCC(=O)Nc1ccccc1 86.0, H-Cl in Cl (hydrogen chloride) 103.0
ΔH = 181.5 - 189.0 = -7.5 kcal/mol